Heats of reaction, computed (isolated molecules, 298.15 K, ±0.5 kcal/mol)

| reaction | type | heat of reaction (kcal/mol) |
| --- | --- | --- |
| N#CC=CCCCl + Cl -> N#CC(Cl)CCCCl | addition of hydrogen chloride to the C=C bond | -8.2 |
| N#CC=CCCCl + ClCl -> N#CC=CC(Cl)CCl + Cl | chlorination of a saturated carbon | -27.4 |